**Torsional profiles, calculated (isolated molecules, the rest relaxed at each angle, atoms numbered as in the SMILES, hydrogens last, ±0.4 kJ/mol)**

C=C/C=C/c1ccc(C)cc1

C3-C4-C5-C6 angle (degrees)	relative energy (kJ/mol)
0	0
60	11
120	11
180	0
240	11
300	11

C[S@@](=O)CO[SiH3]

S2-C4-O5-Si6 angle (degrees)	relative energy (kJ/mol)
0	15
60	2
120	0
180	1
240	4
300	12

O=COC[SiH3]

O1-C2-O3-C4 angle (degrees)	relative energy (kJ/mol)
0	0
60	40
120	44
180	20
240	44
300	40

NC(=O)[C@@H]1C=COC1

N1-C2-C4-C5 angle (degrees)	relative energy (kJ/mol)
0	0
60	2
120	12
180	13
240	7
300	4

CCc1c[nH]c2ccccc12

C1-C2-C3-C4 angle (degrees)	relative energy (kJ/mol)
0	0
60	5
120	1
180	14
240	1
300	5

C=C[C@@H]1CC(=O)NC1=O

C1-C2-C3-C4 angle (degrees)	relative energy (kJ/mol)
0	1
60	11
120	3
180	7
240	2
300	7